Isomers (computed, gas phase, 298.15 K, from a machine-learned potential, ±0.012 eV)

C3H4F3NO2

isomer: ΔH relative to the lowest isomer listed (eV)
N[C@H](C(=O)O)C(F)(F)F: 0.000
NC(=O)COC(F)(F)F: 0.004
O=C(O)N(CF)C(F)F: 0.119
C/C(=N\O)OC(F)(F)F: 2.057
OC/C(=N\O)C(F)(F)F: 2.454
O=NCCOC(F)(F)F: 2.916
C/[N+]([O-])=C/OC(F)(F)F: 2.987

C9H21N4O2PS

C[P@](CN)[C@H]1CC[C@H]2N[C@@H](S(N)(=O)=O)N[C@H]2C1: 0.000
C[P@](CN)[C@H]1CC[C@@H]2N[C@@H](S(N)(=O)=O)N[C@H]2C1: 0.041
C[P@](CN)[C@H]1CC[C@H]2N[C@@H](S(N)(=O)=O)N[C@@H]2C1: 0.213
C[P@](CN)[C@H]1CC[C@H]2N[C@H](S(N)(=O)=O)N[C@@H]2C1: 0.252

C5H9FN2O2S

NC(=O)[C@H]1OCN[C@@H]1SCF: 0.000
NC(=O)[C@H]1OCN[C@H]1SCF: 0.061

C15H23N2O2P

C[C@H](CCO[C@@H]1N[C@@H]1P(C)C)c1ccccc1C(N)=O: 0.000
C[C@H](CCO[C@H]1N[C@@H]1P(C)C)c1ccccc1C(N)=O: 0.026
C[C@H](CCO[C@@H]1N[C@H]1P(C)C)c1ccccc1C(N)=O: 0.066
C[C@H](CCO[C@H]1N[C@H]1P(C)C)c1ccccc1C(N)=O: 0.181